**Bonds broken and formed (calculated, gas phase, 298.15 K, bond dissociation enthalpies in kJ/mol, ±1.9 kJ/mol)**

CSCC=CCC#N + [H][H] -> N#CCC=CCS + C; broken S-C in CSCC=CCC#N 313.2, H-H in [H][H] 435.4; formed S-H in N#CCC=CCS 366.8, C-H in C 438.0; ΔH 748.6 - 804.8 = -56.2 kJ/mol